# Computed bond strengths (isolated molecules, 298.15 K, some bonds left out, ±0.5 kcal/mol)

## COC(=O)C(N)[N+](=O)[O-]

| bond | radicals formed | bond dissociation enthalpy (kcal/mol) |
| --- | --- | --- |
| C-O | methyl radical ([CH3]) + NC(C([O])=O)[N+](=O)[O-] | 92.1 |
| C-O | methoxy radical (C[O]) + NC([C]=O)[N+](=O)[O-] | 102.5 |
| C-C | CO[C]=O + N[CH][N+](=O)[O-] | 74.1 |
| C-N | COC(=O)[CH][N+](=O)[O-] + amino radical ([NH2]) | 90.5 |
| C-H | [CH2]OC(=O)C(N)[N+](=O)[O-] + hydrogen atom ([H]) | 100.5 |
| C-H | COC(=O)[C](N)[N+](=O)[O-] + hydrogen atom ([H]) | 81.7 |
| N-H | COC(=O)C([NH])[N+](=O)[O-] + hydrogen atom ([H]) | 105.5 |
| C-N | COC(=O)[CH]N + O=[N+][O-] | 41.7 |

## COC(N)C(=O)OCF

| bond | radicals formed | bond dissociation enthalpy (kcal/mol) |
| --- | --- | --- |
| C-O | methyl radical ([CH3]) + NC([O])C(=O)OCF | 85.5 |
| C-O | methoxy radical (C[O]) + N[CH]C(=O)OCF | 67.8 |
| C-N | CO[CH]C(=O)OCF + amino radical ([NH2]) | 78.5 |
| C-C | CO[CH]N + O=[C]OCF | 86.0 |
| C-O | COC(N)[C]=O + [O]CF | 93.5 |
| C-O | COC(N)C([O])=O + [CH2]F | 94.6 |
| C-F | [CH2]OC(=O)C(N)OC + fluorine atom ([F]) | 115.1 |
| C-H | [CH2]OC(N)C(=O)OCF + hydrogen atom ([H]) | 97.0 |
| C-H | CO[C](N)C(=O)OCF + hydrogen atom ([H]) | 80.3 |
| N-H | COC([NH])C(=O)OCF + hydrogen atom ([H]) | 104.0 |
| C-H | COC(N)C(=O)O[CH]F + hydrogen atom ([H]) | 101.9 |

## COC(N)C(=O)OCN

| bond | radicals formed | bond dissociation enthalpy (kcal/mol) |
| --- | --- | --- |
| C-O | methyl radical ([CH3]) + NCOC(=O)C(N)[O] | 84.1 |
| C-O | methoxy radical (C[O]) + N[CH]C(=O)OCN | 67.5 |
| C-N | CO[CH]C(=O)OCN + amino radical ([NH2]) | 79.4 |
| C-C | CO[CH]N + NCO[C]=O | 84.7 |
| C-O | COC(N)[C]=O + NC[O] | 98.4 |
| C-O | COC(N)C([O])=O + [CH2]N | 88.2 |
| C-N | [CH2]OC(=O)C(N)OC + amino radical ([NH2]) | 91.0 |
| C-H | [CH2]OC(N)C(=O)OCN + hydrogen atom ([H]) | 96.3 |
| C-H | CO[C](N)C(=O)OCN + hydrogen atom ([H]) | 82.3 |
| N-H | COC([NH])C(=O)OCN + hydrogen atom ([H]) | 103.4 |
| C-H | COC(N)C(=O)O[CH]N + hydrogen atom ([H]) | 98.4 |
| N-H | COC(N)C(=O)OC[NH] + hydrogen atom ([H]) | 103.6 |

## COC(N)C(=O)OCO

| bond | radicals formed | bond dissociation enthalpy (kcal/mol) |
| --- | --- | --- |
| C-O | methyl radical ([CH3]) + NC([O])C(=O)OCO | 85.5 |
| C-O | methoxy radical (C[O]) + N[CH]C(=O)OCO | 68.3 |
| C-N | CO[CH]C(=O)OCO + amino radical ([NH2]) | 78.9 |
| C-C | CO[CH]N + O=[C]OCO | 87.0 |
| C-O | COC(N)[C]=O + [O]CO | 98.2 |
| C-O | COC(N)C([O])=O + [CH2]O | 94.0 |
| C-O | [CH2]OC(=O)C(N)OC + hydroxyl radical ([OH]) | 101.0 |
| C-H | [CH2]OC(N)C(=O)OCO + hydrogen atom ([H]) | 96.9 |
| C-H | CO[C](N)C(=O)OCO + hydrogen atom ([H]) | 81.0 |
| N-H | COC([NH])C(=O)OCO + hydrogen atom ([H]) | 103.9 |
| C-H | COC(N)C(=O)O[CH]O + hydrogen atom ([H]) | 98.5 |
| O-H | COC(N)C(=O)OC[O] + hydrogen atom ([H]) | 107.5 |

## COC(N)C(=O)OCS

| bond | radicals formed | bond dissociation enthalpy (kcal/mol) |
| --- | --- | --- |
| C-O | methyl radical ([CH3]) + NC([O])C(=O)OCS | 85.4 |
| C-O | methoxy radical (C[O]) + N[CH]C(=O)OCS | 68.6 |
| C-N | CO[CH]C(=O)OCS + amino radical ([NH2]) | 79.1 |
| C-C | CO[CH]N + O=[C]OCS | 86.9 |
| C-O | COC(N)[C]=O + [O]CS | 98.6 |
| C-O | COC(N)C([O])=O + [CH2]S | 84.2 |
| C-S | [CH2]OC(=O)C(N)OC + sulfanyl radical ([SH]) | 75.0 |
| C-H | [CH2]OC(N)C(=O)OCS + hydrogen atom ([H]) | 96.9 |
| C-H | CO[C](N)C(=O)OCS + hydrogen atom ([H]) | 82.1 |
| N-H | COC([NH])C(=O)OCS + hydrogen atom ([H]) | 103.9 |
| C-H | COC(N)C(=O)O[CH]S + hydrogen atom ([H]) | 97.1 |
| S-H | COC(N)C(=O)OC[S] + hydrogen atom ([H]) | 87.7 |

## COCOC(=O)C(N)F

| bond | radicals formed | bond dissociation enthalpy (kcal/mol) |
| --- | --- | --- |
| C-O | methyl radical ([CH3]) + NC(F)C(=O)OC[O] | 83.2 |
| C-O | methoxy radical (C[O]) + [CH2]OC(=O)C(N)F | 89.3 |
| C-O | [CH2]OC + NC(F)C([O])=O | 92.3 |
| C-O | COC[O] + NC(F)[C]=O | 97.1 |
| C-C | COCO[C]=O + N[CH]F | 88.5 |
| C-N | COCOC(=O)[CH]F + amino radical ([NH2]) | 88.8 |
| C-F | COCOC(=O)[CH]N + fluorine atom ([F]) | 98.1 |
| C-H | [CH2]OCOC(=O)C(N)F + hydrogen atom ([H]) | 97.9 |
| C-H | CO[CH]OC(=O)C(N)F + hydrogen atom ([H]) | 98.4 |
| C-H | COCOC(=O)[C](N)F + hydrogen atom ([H]) | 88.0 |
| N-H | COCOC(=O)C([NH])F + hydrogen atom ([H]) | 106.1 |

## COCOC(=O)C(N)N

| bond | radicals formed | bond dissociation enthalpy (kcal/mol) |
| --- | --- | --- |
| C-O | methyl radical ([CH3]) + NC(N)C(=O)OC[O] | 82.4 |
| C-O | methoxy radical (C[O]) + [CH2]OC(=O)C(N)N | 88.9 |
| C-O | COC[O] + NC(N)[C]=O | 95.7 |
| C-C | COCO[C]=O + N[CH]N | 83.8 |
| C-N | COCOC(=O)[CH]N + amino radical ([NH2]) | 69.4 |
| C-H | [CH2]OCOC(=O)C(N)N + hydrogen atom ([H]) | 97.9 |
| C-H | CO[CH]OC(=O)C(N)N + hydrogen atom ([H]) | 98.2 |
| C-H | COCOC(=O)[C](N)N + hydrogen atom ([H]) | 74.6 |
| N-H | COCOC(=O)C([NH])N + hydrogen atom ([H]) | 101.5 |

## COCOC(=O)C(N)S

| bond | radicals formed | bond dissociation enthalpy (kcal/mol) |
| --- | --- | --- |
| C-O | methyl radical ([CH3]) + NC(S)C(=O)OC[O] | 82.0 |
| C-O | methoxy radical (C[O]) + [CH2]OC(=O)C(N)S | 88.9 |
| C-O | COC[O] + NC(S)[C]=O | 96.4 |
| C-C | COCO[C]=O + N[CH]S | 80.5 |
| C-N | COCOC(=O)[CH]S + amino radical ([NH2]) | 71.6 |
| C-S | COCOC(=O)[CH]N + sulfanyl radical ([SH]) | 54.9 |
| C-H | [CH2]OCOC(=O)C(N)S + hydrogen atom ([H]) | 98.2 |
| C-H | CO[CH]OC(=O)C(N)S + hydrogen atom ([H]) | 98.3 |
| C-H | COCOC(=O)[C](N)S + hydrogen atom ([H]) | 79.0 |
| N-H | COCOC(=O)C([NH])S + hydrogen atom ([H]) | 100.7 |
| S-H | COCOC(=O)C(N)[S] + hydrogen atom ([H]) | 87.3 |